Reaction energies (computed, isolated molecules, 298.15 K, from a machine-learned potential, ±0.6 kcal/mol)

| reaction | heat of reaction (kcal/mol) |
| --- | --- |
| CN(C)C(=O)C(N)=O + methane (C) ⇌ CC(=O)N(C)C + formamide (NC=O) | 6.3 |
| CN(C)C(=O)C(N)=O + water (O) ⇌ CN(C)C(=O)C(=O)O + ammonia (N) | 3.5 |
| CN(C)C(=O)C(N)=O + chlorine (ClCl) ⇌ CN(CCl)C(=O)C(N)=O + hydrogen chloride (Cl) | -30.1 |
| CN(C)C(=O)C(N)=O + water (O) ⇌ dimethylamine (CNC) + NC(=O)C(=O)O | 6.8 |
| CN(C)C(=O)C=O + methane (C) ⇌ formaldehyde (C=O) + CC(=O)N(C)C | 4.7 |
| CN(C)C(=O)C=O + water (O) ⇌ CN(C)C(=O)C(O)O | -12.0 |
| CN(C)C(=O)C=O + water (O) ⇌ dimethylamine (CNC) + O=CC(=O)O | 8.7 |
| CN(C)C(=O)C=O + hydroxylamine (NO) ⇌ CN(C)C(=O)C=NO + water (O) | -14.5 |